Enthalpies of homolysis (computed, gas phase, 298.15 K, ±0.5 kcal/mol)

**Clc1cncc(C2CC2)c1**

bond,radicals formed,enthalpy of homolysis (kcal/mol)
C-Cl,[Cl] (chlorine atom) + [c]1cncc(C2CC2)c1,96.1
C-C,Clc1c[c]cnc1 + [CH]1CC1,113.2
C-H,Clc1[c]ncc(C2CC2)c1 + [H] (hydrogen atom),108.4
C-H,Clc1cn[c]c(C2CC2)c1 + [H] (hydrogen atom),106.6
C-H,Clc1cncc([C]2CC2)c1 + [H] (hydrogen atom),97.6
C-H,Clc1cncc(C2[CH]C2)c1 + [H] (hydrogen atom),108.4
C-H,Clc1[c]c(C2CC2)cnc1 + [H] (hydrogen atom),113.0

**FC(F)(F)c1cncc(-c2ccccc2)c1**

bond,radicals formed,enthalpy of homolysis (kcal/mol)
C-F,[F] (fluorine atom) + F[C](F)c1cncc(-c2ccccc2)c1,119.1
C-C,F[C](F)F + [c]1cncc(-c2ccccc2)c1,109.7
C-C,FC(F)(F)c1c[c]cnc1 + [c]1ccccc1 (phenyl radical),119.2
C-H,FC(F)(F)c1[c]ncc(-c2ccccc2)c1 + [H] (hydrogen atom),108.5
C-H,FC(F)(F)c1cn[c]c(-c2ccccc2)c1 + [H] (hydrogen atom),107.0
C-H,FC(F)(F)c1cncc(-c2[c]cccc2)c1 + [H] (hydrogen atom),112.7
C-H,FC(F)(F)c1cncc(-c2c[c]ccc2)c1 + [H] (hydrogen atom),112.9
C-H,FC(F)(F)c1cncc(-c2cc[c]cc2)c1 + [H] (hydrogen atom),113.2
C-H,FC(F)(F)c1[c]c(-c2ccccc2)cnc1 + [H] (hydrogen atom),113.6

**FC(F)(F)c1cncc(Br)c1**

bond,radicals formed,enthalpy of homolysis (kcal/mol)
C-F,[F] (fluorine atom) + F[C](F)c1cncc(Br)c1,118.4
C-C,F[C](F)F + Brc1c[c]cnc1,108.6
C-Br,FC(F)(F)c1c[c]cnc1 + [Br] (bromine atom),81.5
C-H,FC(F)(F)c1[c]ncc(Br)c1 + [H] (hydrogen atom),108.9
C-H,FC(F)(F)c1cn[c]c(Br)c1 + [H] (hydrogen atom),109.1
C-H,FC(F)(F)c1[c]c(Br)cnc1 + [H] (hydrogen atom),115.1

**FC(F)(F)c1cncc(C(F)(F)F)c1**

bond,radicals formed,enthalpy of homolysis (kcal/mol)
C-F,[F] (fluorine atom) + F[C](F)c1cncc(C(F)(F)F)c1,118.2
C-C,F[C](F)F + FC(F)(F)c1c[c]cnc1,109.0
C-H,FC(F)(F)c1[c]ncc(C(F)(F)F)c1 + [H] (hydrogen atom),108.5
C-H,FC(F)(F)c1[c]c(C(F)(F)F)cnc1 + [H] (hydrogen atom),115.1

**FC(F)(F)c1cncc(Cl)c1**

bond,radicals formed,enthalpy of homolysis (kcal/mol)
C-F,[F] (fluorine atom) + F[C](F)c1cncc(Cl)c1,118.4
C-C,F[C](F)F + Clc1c[c]cnc1,108.7
C-Cl,FC(F)(F)c1c[c]cnc1 + [Cl] (chlorine atom),96.2
C-H,FC(F)(F)c1[c]ncc(Cl)c1 + [H] (hydrogen atom),109.0
C-H,FC(F)(F)c1cn[c]c(Cl)c1 + [H] (hydrogen atom),109.0
C-H,FC(F)(F)c1[c]c(Cl)cnc1 + [H] (hydrogen atom),115.4

**Fc1cncc(Br)c1**

bond,radicals formed,enthalpy of homolysis (kcal/mol)
C-F,[F] (fluorine atom) + Brc1c[c]cnc1,124.7
C-Br,Fc1c[c]cnc1 + [Br] (bromine atom),81.0
C-H,Fc1[c]ncc(Br)c1 + [H] (hydrogen atom),109.0
C-H,Fc1cn[c]c(Br)c1 + [H] (hydrogen atom),109.7
C-H,Fc1[c]c(Br)cnc1 + [H] (hydrogen atom),116.2